Vibrations, calculated (isolated molecules, harmonic):

**C#CCN(Cl)C(=O)O, C4H4ClNO2**

Vibrational wavenumbers, cm⁻¹: 51, 84, 114, 240, 253, 290, 355, 475, 492, 548, 618, 649, 683, 726, 775, 924, 942, 1083, 1134, 1229, 1323, 1379, 1455, 1473, 1794, 2182, 3090, 3145, 3463, 3806
Zero-point energy: 208.0 kJ/mol
Entropy at 298.15 K (vibrations below 60 cm^-1 counted as 60): 381.3 J/(mol K)
Rotational constants (GHz): 2.179, 1.530, 1.072

**O=C(Nc1ccccc1)Nc1ccnc2cccnc12, C15H12N4O**

Vibrational wavenumbers, cm⁻¹: 13, 24, 61, 64, 72, 150, 164, 178, 223, 239, 271, 307, 360, 409, 416, 438, 470, 477, 506, 511, 540, 566, 612, 624, 640, 644, 663, 702, 740, 764, 767, 808, 820, 836, 842, 843, 864, 884, 917, 922, 968, 983, 994, 1004, 1006, 1014, 1026, 1048, 1054, 1082, 1111, 1128, 1162, 1173, 1201, 1213, 1237, 1258, 1270, 1299, 1338, 1358, 1365, 1406, 1412, 1428, 1474, 1498, 1523, 1535, 1573, 1580, 1622, 1637, 1647, 1656, 1658, 1776, 3162, 3167, 3173, 3187, 3196, 3201, 3211, 3215, 3258, 3259, 3542, 3635
Zero-point energy: 653.6 kJ/mol
Entropy at 298.15 K (vibrations below 60 cm^-1 counted as 60): 528.8 J/(mol K)
Rotational constants (GHz): 1.026, 0.144, 0.126

**N#CCCOC(=O)OCC(F)(F)F, C6H6F3NO3**

Vibrational wavenumbers, cm⁻¹: 27, 40, 57, 68, 82, 105, 167, 239, 246, 302, 324, 371, 388, 435, 491, 536, 548, 626, 680, 704, 791, 801, 857, 927, 959, 1013, 1043, 1071, 1107, 1180, 1215, 1230, 1269, 1288, 1318, 1338, 1348, 1359, 1436, 1449, 1486, 1488, 1506, 1818, 2303, 3076, 3101, 3109, 3129, 3168, 3178
Zero-point energy: 339.7 kJ/mol
Entropy at 298.15 K (vibrations below 60 cm^-1 counted as 60): 478.3 J/(mol K)
Rotational constants (GHz): 1.973, 0.316, 0.302

**CCN(c1ccc(Cl)nn1)[C@@H](O)S(N)(=O)=O, C7H11ClN4O3S**

Vibrational wavenumbers, cm⁻¹: 32, 51, 60, 68, 91, 112, 164, 219, 224, 233, 262, 279, 298, 331, 353, 362, 395, 415, 446, 454, 469, 513, 547, 562, 598, 642, 654, 667, 703, 755, 767, 794, 809, 842, 907, 956, 992, 1033, 1046, 1099, 1102, 1112, 1152, 1173, 1180, 1189, 1220, 1235, 1273, 1303, 1328, 1374, 1395, 1407, 1422, 1424, 1473, 1496, 1499, 1510, 1537, 1580, 1603, 1641, 3044, 3069, 3104, 3119, 3127, 3131, 3218, 3233, 3515, 3622, 3635
Zero-point energy: 530.2 kJ/mol
Entropy at 298.15 K (vibrations below 60 cm^-1 counted as 60): 530.3 J/(mol K)
Rotational constants (GHz): 0.692, 0.286, 0.232